Conformers (calculated, gas phase, atoms numbered as in the SMILES, hydrogens last, machine-learned potential, ±0.1 kcal/mol)

**Oc1cnn(CC[C@@H]2C[C@@H]3CCCC[C@]34CSCC[C@@H]24)n1**

conformer	shape	ΔE (kcal/mol)
1	H22-O1-C2-C3 -179°; N4-N5-C6-C7 -69°; N5-C6-C7-C8 -56°; C6-C7-C8-C9 -62°; C9 on C10 equatorial; C16 on C15 axial; C20 on C15 equatorial; C14 on C15 axial; C10 on C15 equatorial; C8 on C20 equatorial	0.00
2	H22-O1-C2-C3 -179°; N4-N5-C6-C7 63°; N5-C6-C7-C8 66°; C6-C7-C8-C9 42°; C9 on C10 equatorial; C16 on C15 axial; C20 on C15 equatorial; C14 on C15 axial; C10 on C15 equatorial; C8 on C20 equatorial	0.62
3	H22-O1-C2-C3 -180°; N4-N5-C6-C7 115°; N5-C6-C7-C8 -61°; C6-C7-C8-C9 73°; C9 on C10 equatorial; C16 on C15 axial; C20 on C15 equatorial; C14 on C15 axial; C10 on C15 equatorial; C8 on C20 equatorial	0.68
4	H22-O1-C2-C3 179°; N4-N5-C6-C7 85°; N5-C6-C7-C8 -180°; C6-C7-C8-C9 -66°; C9 on C10 equatorial; C16 on C15 axial; C20 on C15 equatorial; C14 on C15 axial; C10 on C15 equatorial; C8 on C20 equatorial	0.97
5	H22-O1-C2-C3 179°; N4-N5-C6-C7 104°; N5-C6-C7-C8 -56°; C6-C7-C8-C9 -62°	1.21

**Oc1cnn(CC[C@@H]2C[C@@H]3CCCC[C@]34CSCC[C@H]24)n1**

conformer	shape	ΔE (kcal/mol)
1	H22-O1-C2-C3 -179°; N4-N5-C6-C7 -100°; N5-C6-C7-C8 48°; C6-C7-C8-C9 -168°	0.00
2	H22-O1-C2-C3 179°; N4-N5-C6-C7 55°; N5-C6-C7-C8 69°; C6-C7-C8-C9 -68°	0.03
3	H22-O1-C2-C3 180°; N4-N5-C6-C7 87°; N5-C6-C7-C8 -179°; C6-C7-C8-C9 -65°	0.08
4	H22-O1-C2-C3 180°; N4-N5-C6-C7 93°; N5-C6-C7-C8 -177°; C6-C7-C8-C9 -162°	0.92
5	H22-O1-C2-C3 -179°; N4-N5-C6-C7 -102°; N5-C6-C7-C8 76°; C6-C7-C8-C9 28°	1.71

**Oc1cnn(CC[C@@H]2C[C@H]3CCCC[C@@]34CSCC[C@@H]24)n1**

conformer	shape	ΔE (kcal/mol)
1	H22-O1-C2-C3 -180°; N4-N5-C6-C7 119°; N5-C6-C7-C8 -74°; C6-C7-C8-C9 -176°	0.00
2	H22-O1-C2-C3 -179°; N4-N5-C6-C7 -63°; N5-C6-C7-C8 -56°; C6-C7-C8-C9 -71°	0.16
3	H22-O1-C2-C3 -178°; N4-N5-C6-C7 -56°; N5-C6-C7-C8 -76°; C6-C7-C8-C9 -179°	0.39
4	H22-O1-C2-C3 179°; N4-N5-C6-C7 95°; N5-C6-C7-C8 177°; C6-C7-C8-C9 -180°	0.64
5	H22-O1-C2-C3 179°; N4-N5-C6-C7 87°; N5-C6-C7-C8 178°; C6-C7-C8-C9 -74°	0.79

**Oc1cnnc(C[C@@H]2CSc3ocnc32)n1**

conformer	shape	ΔE (kcal/mol)
1	H17-O1-C2-C3 180°; N5-C6-C7-C8 -95°; C6-C7-C8-C9 52°	0.00
2	H17-O1-C2-C3 -180°; N5-C6-C7-C8 84°; C6-C7-C8-C9 52°	1.20
3	H17-O1-C2-C3 -180°; N5-C6-C7-C8 71°; C6-C7-C8-C9 175°	1.39
4	H17-O1-C2-C3 180°; N5-C6-C7-C8 103°; C6-C7-C8-C9 -65°	1.41